Conformers, computed (gas phase, atoms numbered as in the SMILES, hydrogens last, machine-learned potential, ±0.4 kJ/mol)

CC(=O)C/C=C/[C@H](O)B(O)O

conformer: shape | relative energy (kJ/mol)
- 1: C1-C2-C4-C5 -75°; C2-C4-C5-C6 111°; C5-C6-C7-O8 -127°; C6-C7-O8-H20 56°; C6-C7-B9-O10 126°; hydrogen bond O10-H···O8 2.12 Å | 0.0
- 2: C1-C2-C4-C5 -51°; C2-C4-C5-C6 -116°; C5-C6-C7-O8 -126°; C6-C7-O8-H20 51°; C6-C7-B9-O10 -65°; hydrogen bond O11-H···O8 2.11 Å | 4.2
- 3: C1-C2-C4-C5 -89°; C2-C4-C5-C6 110°; C5-C6-C7-O8 -132°; C6-C7-O8-H20 59°; C6-C7-B9-O10 126°; hydrogen bond O10-H···O8 2.13 Å | 8.0

C[C@H](CCC(N)=O)[N+](=O)[O-]

- 1: C1-C2-C3-C4 179°; C2-C3-C4-C5 -65°; C3-C4-C5-N6 114°; C4-C5-N6-H19 -18°; C1-C2-N8-O9 -136° | 0.0
- 2: C1-C2-C3-C4 -179°; C2-C3-C4-C5 -63°; C3-C4-C5-N6 147°; C4-C5-N6-H19 -174°; C1-C2-N8-O9 -138° | 0.2
- 3: C1-C2-C3-C4 -177°; C2-C3-C4-C5 -62°; C3-C4-C5-N6 152°; C4-C5-N6-H19 -19°; C1-C2-N8-O9 -136° | 0.2
- 4: C1-C2-C3-C4 -176°; C2-C3-C4-C5 -169°; C3-C4-C5-N6 -152°; C4-C5-N6-H19 1°; C1-C2-N8-O9 -121° | 6.5

N[C@H](O)OC(=O)n1cc(C(F)(F)F)c(F)n1

- 1: H17-N1-C2-O3 175°; N1-C2-O3-H20 175°; N1-C2-O4-C5 -177°; C2-O4-C5-O6 -5°; O4-C5-N7-C8 179°; hydrogen bond O3-H···O6 2.09 Å | 0.0
- 2: H17-N1-C2-O3 -71°; N1-C2-O3-H20 174°; N1-C2-O4-C5 -174°; C2-O4-C5-O6 -1°; O4-C5-N7-C8 -180°; hydrogen bond O3-H···O6 2.15 Å | 5.8
- 3: H17-N1-C2-O3 51°; N1-C2-O3-H20 174°; N1-C2-O4-C5 -177°; C2-O4-C5-O6 -4°; O4-C5-N7-C8 0°; hydrogen bond O3-H···O6 2.09 Å | 5.8
- 4: H17-N1-C2-O3 40°; N1-C2-O3-H20 175°; N1-C2-O4-C5 -175°; C2-O4-C5-O6 -3°; O4-C5-N7-C8 -1°; hydrogen bond O3-H···O6 2.12 Å | 7.6